Calculated positions (Å) and forces (meV/Å, ±9), distorted molecules. Atoms in the order of the SMILES, hydrogens last

**C#CCC(=O)OC(=O)CCC(=O)O**

Energy above the relaxed shape: 10637 meV

atom x y z Fx Fy Fz
C1 3.911 -0.349 -2.767 27241 -3024 -13409
C2 2.983 -0.242 -2.303 -26076 1720 13584
C3 1.628 -0.376 -1.513 675 1491 1053
C4 0.574 0.689 -2.099 -362 2889 -4665
O5 0.612 1.361 -3.275 352 -4380 6896
O6 -0.442 1.135 -1.257 -1223 276 1529
C7 -1.264 0.276 -0.345 6721 -5599 -7432
O8 -1.131 -0.924 -0.715 -1722 3305 2216
C9 -1.946 0.764 0.755 625 16573 -8306
C10 -2.057 -0.039 1.713 470 -280 16454
C11 -0.744 -0.333 2.555 -2453 818 -7618
O12 0.213 -0.124 1.871 3071 598 986
O13 -0.923 -1.085 3.520 4775 -3563 5351
H14 5.007 -0.504 -3.267 -3712 625 1591
H15 1.785 0.020 -0.177 -485 -1503 -4291
H16 1.208 -1.478 -1.586 841 2494 327
H17 -2.842 1.279 0.228 297 -1412 1104
H18 -1.528 1.964 1.020 -325 -3348 -628
H19 -2.710 0.316 2.556 -247 -198 -1134
H20 -2.469 -0.738 1.281 -3739 -8861 -2559
H21 0.205 -1.427 3.802 -4728 1376 -1047

**C=C[C@@H](CO)[S@](C)=O**

Energy above the relaxed shape: 1538 meV

atom x y z Fx Fy Fz
C1 0.531 -0.685 -2.129 -849 2289 2937
C2 0.163 -0.701 -0.744 699 -2990 -6118
C3 -0.637 0.372 -0.214 -44 -2485 3382
C4 -1.980 -0.228 0.453 324 3551 -1715
O5 -1.929 -1.391 1.097 -642 -1583 -43
S6 0.297 0.853 1.254 -1924 1923 3050
C7 1.852 1.177 0.666 904 -837 -3496
O8 0.395 -0.243 2.298 -164 46 -1443
H9 1.073 -1.466 -2.617 119 -431 -41
H10 0.391 0.295 -2.718 152 -1706 930
H11 0.223 -1.740 -0.260 -5 2065 -213
H12 -0.841 1.251 -0.779 -15 462 -620
H13 -2.560 -0.387 -0.392 -1330 -292 -1665
H14 -2.456 0.649 0.943 254 -590 529
H15 -1.295 -1.297 1.767 1525 -73 1887
H16 1.844 1.939 -0.128 -384 -62 303
H17 2.306 0.301 0.196 15 -87 229
H18 2.443 1.515 1.428 1365 799 2106

**C=C[C@@H](S/C=C\C(F)(F)F)c1ccc(F)cc1**

Energy above the relaxed shape: 8413 meV

atom x y z Fx Fy Fz
C1 -1.236 2.908 -0.505 11361 -11645 -6412
C2 -1.004 1.668 -0.037 -3689 -2840 2594
C3 -0.119 0.420 -0.369 -3754 6967 -11411
S4 0.723 -0.101 0.784 7939 -2616 9413
C5 1.792 1.445 1.330 -10963 -2157 -8560
C6 2.752 1.630 2.019 7482 5992 5500
C7 3.401 0.755 2.906 2324 810 1679
F8 4.687 0.681 2.682 2466 -402 -1831
F9 2.891 -0.369 2.950 -2480 -6401 -1759
F10 3.400 1.049 4.168 -769 3137 3516
C11 -0.716 -0.772 -1.078 -5209 1553 13769
C12 -0.677 -1.051 -2.257 942 -4362 -11788
C13 -1.349 -2.246 -2.737 -1736 -2630 680
C14 -2.173 -3.016 -1.846 -1309 349 -370
F15 -2.930 -4.129 -2.245 1603 1270 -409
C16 -2.531 -2.634 -0.508 5855 4268 -4327
C17 -1.739 -1.507 -0.164 -483 -324 2080
H18 -1.794 3.424 -0.099 -9527 9355 6345
H19 -0.501 3.016 -1.267 -59 1760 -930
H20 -1.726 1.250 0.781 1123 1158 -960
H21 0.394 0.809 -1.375 302 -275 1897
H22 1.306 2.255 0.740 631 -483 614
H23 3.121 2.722 2.163 -514 -1901 -472
H24 -0.023 -0.573 -3.009 -447 7 631
H25 -1.263 -2.756 -3.737 194 1241 984
H26 -3.069 -3.174 0.129 -2316 -1907 2272
H27 -1.934 -1.233 0.984 1034 76 -2746

**NCSCC(F)F**

Energy above the relaxed shape: 784 meV

atom x y z Fx Fy Fz
N1 0.843 -0.810 -1.875 -68 -25 13
C2 -0.035 -1.441 -0.932 140 15 -94
S3 -1.444 -0.475 -0.253 -55 38 36
C4 -0.734 0.270 1.227 692 -273 -392
C5 0.105 1.491 0.968 2174 -411 -192
F6 1.530 1.071 0.282 -3834 1139 1866
F7 0.410 2.092 2.148 308 -483 -982
H8 1.306 -0.014 -1.461 19 -3 69
H9 0.332 -0.485 -2.683 -20 -27 -28
H10 0.536 -1.805 -0.080 -9 19 2
H11 -0.516 -2.294 -1.405 -26 -5 10
H12 -1.577 0.569 1.849 59 157 5
H13 -0.142 -0.459 1.781 -30 -10 26
H14 -0.376 2.223 0.321 652 -129 -338

**C#C[C@@H](COC)C(=O)O**

Energy above the relaxed shape: 1276 meV

atom x y z Fx Fy Fz
C1 -2.200 -0.734 -2.298 -6236 -2040 -3971
C2 -1.206 -0.435 -1.788 4880 2712 3913
C3 -0.100 0.081 -0.903 1513 -3497 -4410
C4 -0.432 0.390 0.453 -1276 5880 128
O5 0.722 0.932 1.033 137 359 960
C6 0.458 1.267 2.398 3006 -1671 1180
C7 0.872 -1.174 -0.891 693 1090 1426
O8 0.917 -2.010 -0.040 -962 -737 598
O9 1.825 -1.091 -1.793 1079 -41 -1941
H10 -3.095 -1.011 -2.908 1503 394 1125
H11 0.492 0.836 -1.474 -745 -151 832
H12 -0.807 -0.332 1.048 -1215 -2951 1469
H13 -1.251 1.248 0.429 1194 -1508 52
H14 1.483 1.595 2.859 -1991 -121 -1033
H15 -0.300 2.038 2.482 -184 -76 190
H16 0.273 0.291 2.994 -444 1606 -898
H17 2.432 -1.870 -1.771 -950 753 382

**C#CCNC(=O)[C@@H](N)C(N)=O**

Energy above the relaxed shape: 2380 meV

atom x y z Fx Fy Fz
C1 -3.195 2.065 2.095 10 -14 -16
C2 -2.795 1.211 1.346 -8 21 13
C3 -2.298 0.161 0.457 -26 2 -38
N4 -0.858 0.048 0.517 130 26 -81
C5 -0.089 0.135 -0.576 -228 -132 140
O6 -0.513 0.270 -1.720 82 -35 -148
C7 1.414 0.050 -0.294 680 -731 231
N8 1.723 0.003 1.120 -52 97 100
C9 2.023 -1.178 -0.999 3791 -3943 2499
N10 1.714 -1.299 -2.303 797 -642 1697
O11 2.986 -2.157 -0.211 -5251 5327 -4296
H12 -3.550 2.823 2.748 -4 2 4
H13 -2.763 -0.789 0.723 17 6 -4
H14 -2.555 0.381 -0.578 -6 -1 26
H15 -0.359 -0.032 1.393 27 -14 0
H16 1.839 0.926 -0.789 42 -14 -46
H17 2.347 -0.785 1.272 63 -132 -58
H18 2.203 0.840 1.416 -13 7 -22
H19 0.934 -0.764 -2.660 -139 211 52
H20 2.014 -2.135 -2.773 88 -41 -53

**CC(C)(C)c1cc(S(C)(=O)=O)n[nH]1**

Energy above the relaxed shape: 1573 meV

atom x y z Fx Fy Fz
C1 1.871 -0.769 -2.100 -504 903 -897
C2 1.523 -1.011 -0.638 46 1356 776
C3 2.628 -0.479 0.258 999 1529 -206
C4 1.381 -2.501 -0.393 -527 1409 2383
C5 0.266 -0.237 -0.231 -1065 -1980 -2483
C6 -0.072 0.952 0.312 3471 1817 1892
C7 -1.457 1.061 0.261 2268 3337 1712
S8 -2.305 2.496 0.827 1569 -2692 5043
C9 -3.454 1.671 1.849 -3104 692 647
O10 -2.955 3.105 -0.209 -2096 2285 -3840
O11 -1.457 3.224 1.729 278 -57 -736
N12 -2.023 0.064 -0.227 -688 -4478 -3551
N13 -0.933 -0.749 -0.675 -378 6463 5126
H14 2.829 -1.254 -2.356 -508 218 -18
H15 1.887 0.305 -2.377 553 -391 590
H16 1.059 -1.088 -2.773 335 -622 255
H17 3.590 -0.927 -0.001 -117 -490 391
H18 2.857 0.602 0.073 -608 -636 -15
H19 2.387 -0.534 1.324 184 -419 -233
H20 2.328 -2.946 -0.538 937 -677 12
H21 0.689 -2.925 -1.043 -1260 -912 -1168
H22 1.011 -2.620 0.662 528 -305 -946
H23 0.690 1.602 0.829 -1376 -529 -773
H24 -3.022 1.152 2.711 163 246 -440
H25 -4.223 2.452 2.223 1496 -922 -432
H26 -4.099 0.996 1.249 757 159 202
H27 -1.113 -1.481 -1.175 -1356 -5304 -3288

**CN(/C=C\F)CN**

Energy above the relaxed shape: 358 meV

atom x y z Fx Fy Fz
C1 0.641 0.846 -1.074 -275 -331 -1094
N2 0.441 -0.376 -0.337 580 -45 1792
C3 0.676 -0.351 1.079 -1073 -667 -1703
C4 1.174 0.604 1.854 931 789 540
F5 1.675 1.821 1.426 -597 -1073 169
C6 -0.734 -1.121 -0.736 -398 -561 3692
N7 -2.042 -0.550 -0.445 120 1199 -3887
H8 -0.070 1.634 -0.810 83 86 35
H9 0.495 0.577 -2.147 131 398 674
H10 1.653 1.196 -0.948 157 192 71
H11 0.339 -1.278 1.584 390 778 -278
H12 1.368 0.436 2.911 -112 150 -331
H13 -0.683 -2.096 -0.190 -56 666 -427
H14 -0.650 -1.329 -1.730 51 -389 -2768
H15 -2.182 0.348 -1.005 216 -1720 1132
H16 -2.152 -0.328 0.486 -147 527 2381